Geometry (computed, isolated molecules, Å, at the energy minimum)

23
C9H8N2O4
N 2.8173 2.8897 -0.4441
H -0.6389 0.7823 2.2782
C 2.3979 3.0791 0.8063
C 0.7204 1.3776 0.6388
C 1.1502 1.1696 -0.6731
O -1.9688 -0.8908 1.3264
C -0.3663 0.6045 1.2419
C -2.1898 -2.1759 -0.7566
C 1.3631 2.3554 1.3903
H 2.5461 1.8064 -2.1701
H -2.3419 -1.2969 -1.3768
H 0.6821 0.4202 -1.2948
C 2.1910 1.9453 -1.1575
N -0.9776 -0.2744 0.5477
C -0.7528 -2.6169 -0.8485
O -0.2170 -2.3075 -2.0447
H 2.9121 3.8453 1.3713
H 0.6748 -2.6794 -2.0436
C -2.6123 -1.9063 0.6659
H -2.8213 -2.9844 -1.1197
O -0.1572 -3.2109 0.0071
O -3.4785 -2.4868 1.2443
H 1.0674 2.5544 2.4113
SMILES: O=C(O)CC(=O)O/N=C/c1ccncc1

23
C9H8N2O4
O -0.3725 -2.5478 2.2544
C -2.0058 -2.5873 0.4845
C 1.0117 2.8710 -0.1767
H 2.2923 4.5203 -0.6744
C 2.5113 1.5754 -2.0096
C -0.8968 -2.3382 -0.5029
H -2.1698 -2.3843 3.6497
H -2.8258 -1.8888 0.3430
C -0.4035 0.9652 0.3387
O -2.5521 -2.3967 2.7631
H -0.8758 1.6405 1.0430
C 1.4940 0.8669 -1.3804
N -0.9574 -0.1887 0.3574
H -2.3641 -3.5991 0.3060
N 2.8001 2.8570 -1.7721
C 2.0502 3.4827 -0.8623
O -0.3647 -1.0755 -0.5540
O -0.4600 -3.1520 -1.2584
C -1.5200 -2.4971 1.9071
H 3.1287 1.0807 -2.7475
C 0.7115 1.5298 -0.4311
H 0.4407 3.4323 0.5503
H 1.3279 -0.1665 -1.6279
SMILES: O=C(O)CC(=O)O/N=C\c1ccncc1

28
C13H13ClO
H -1.8383 -2.6558 2.6715
H 1.7492 -3.0653 0.3838
H -2.6149 1.0434 0.0009
H 3.8878 1.9858 1.1633
H -2.7712 -1.1494 0.9397
H 0.8211 -1.5447 -1.3405
C 0.0047 -2.9407 1.6216
H -0.9051 1.4204 -2.5449
C 2.0796 2.6861 0.0842
C -1.0428 -1.2427 -0.3232
H -3.2482 1.0887 -1.7077
C 0.7619 -2.6422 0.4954
Cl 0.6600 -3.9903 2.8339
H 2.5015 3.6748 -0.0621
H 2.7373 0.6556 0.6046
O 1.8176 2.3701 1.4493
C 0.2324 -1.7943 -0.4674
H -1.7984 -0.8306 -2.3202
C -1.2648 -2.4102 1.7900
C -1.7803 -1.5637 0.8130
C -0.0108 1.5400 -0.5716
H -0.1455 1.2720 0.4709
H 1.2332 2.5584 -1.9317
C 2.9051 1.7069 0.8046
C 1.0630 2.2596 -0.9031
C -1.0222 1.0690 -1.5289
C -1.5779 -0.3404 -1.3803
C -2.4340 0.8395 -1.0451
SMILES: Clc1ccc([C@H]2C[C@H]2/C=C/[C@@H]2CO2)cc1

28
C13H13ClO
H -0.1645 1.2739 0.4881
H -1.7419 2.2733 -0.9721
H 2.2970 -0.6779 2.4525
C -1.0237 0.6859 0.1858
C 2.4905 -0.5442 1.3968
C -3.1283 0.6232 -1.1691
H -5.2902 0.9692 -1.4621
C 2.9973 -0.2035 -1.3150
H 3.2029 -0.0589 -2.3652
C 1.7813 -0.7191 -0.8874
C 3.9558 0.1387 -0.3692
C -4.3101 1.4282 -1.4914
H -0.0710 -0.0880 2.6055
H 1.0241 -0.9748 -1.6168
C 3.7155 -0.0279 0.9862
H 4.4746 0.2426 1.7050
H -4.2774 2.4966 -1.3178
C 0.2057 -1.4693 0.9037
C -1.9107 1.2568 -0.6377
O -3.4534 0.9610 -2.5297
Cl 5.4738 0.7894 -0.8918
H -1.9454 -1.2725 0.4629
C -0.5099 -0.9401 2.1055
H -3.2913 -0.4219 -0.9392
C -1.0833 -0.6805 0.7304
H 0.0994 -2.5311 0.7211
H -1.0276 -1.6335 2.7500
C 1.5109 -0.8957 0.4711
SMILES: Clc1ccc([C@H]2C[C@H]2/C=C\[C@H]2CO2)cc1